## Bond lengths and angles of CC(=O)NCC(=O)C[C@H](O)c1ccccc1 (computed, gas phase, atoms numbered as in the SMILES, hydrogens last)

bond,length (Å)
C1-C2,1.507
C2=O3,1.219
C2-N4,1.356
N4-C5,1.433
C5-C6,1.508
C6=O7,1.217
C6-C8,1.507
C8-C9,1.529
C9-O10,1.413
C9-C11,1.506
C11:C12,1.392
C12:C13,1.392
C13:C14,1.390
C14:C15,1.391
C15:C16,1.390
C16:C11,1.394
C1-H17,1.087
C1-H18,1.088
C1-H19,1.087
N4-H20,1.005
C5-H21,1.094
C5-H22,1.093
C8-H23,1.093
C8-H24,1.094
C9-H25,1.096
O10-H26,0.963
C12-H27,1.080
C13-H28,1.081
C14-H29,1.081
C15-H30,1.081
C16-H31,1.084

angle,value (degrees)
C1-C2-O3,122.6
C1-C2-N4,115.9
O3-C2-N4,121.5
C2-N4-C5,120.7
N4-C5-C6,110.3
C5-C6-O7,120.9
C5-C6-C8,116.5
O7-C6-C8,122.6
C6-C8-C9,113.2
C8-C9-O10,110.5
C8-C9-C11,110.0
O10-C9-C11,109.1
C9-C11-C12,120.9
C9-C11-C16,119.7